## Reaction thermochemistry (calculated, isolated molecules, 298.15 K, ±0.6 kcal/mol)

reaction: type | heat of reaction (kcal/mol) | Gibbs energy of reaction (kcal/mol)
C=CC(Cl)CC1CC1 + BrBr → ClC(CC1CC1)C(Br)CBr: addition of bromine to the C=C bond | -29.2 | -17.0
C=CC(Cl)CC1CC1 + ClCl → C=CC(Cl)CC1(Cl)CC1 + Cl: chlorination of a saturated carbon | -29.8 | -28.7
C=CCOC(Br)C=C + C=CC=C → C=CCOC(Br)C1CC=CCC1: Diels-Alder reaction with 1,3-butadiene | -42.0 | -27.3
C=CCOC(Br)C=C + Br → C=CC(Br)OCCCBr: addition of hydrogen bromide to the C=C bond | -19.0 | -8.0